Computed heats of reaction (isolated molecules, 298.15 K, ±0.02 eV)

{"reaction": "CN=C(C)COO + water, O -> CC(=O)COO + methylamine, CN", "type": "reverse of the imine formation with methylamine", "delta_h_ev": 0.088, "gibbs_energy_of_reaction_ev": 0.028}
{"reaction": "acetone, CC(C)=O + methyl hydroperoxide, COO -> CC(=O)COO + methane, C", "type": "reverse of the exchange of groups with methane", "delta_h_ev": -0.197, "gibbs_energy_of_reaction_ev": -0.076}
{"reaction": "CC(COO)=NO + water, O -> CC(=O)COO + hydroxylamine, NO", "type": "reverse of the oxime formation", "delta_h_ev": 0.451, "gibbs_energy_of_reaction_ev": 0.376}
{"reaction": "CC(O)(C#N)COO -> CC(=O)COO + hydrogen cyanide, C#N", "type": "reverse of the addition of hydrogen cyanide to the carbonyl group", "delta_h_ev": 0.459, "gibbs_energy_of_reaction_ev": -0.046}
{"reaction": "CC(O)(O)COO -> CC(=O)COO + water, O", "type": "reverse of the hydration of the carbonyl group", "delta_h_ev": 0.322, "gibbs_energy_of_reaction_ev": -0.222}
{"reaction": "COC(C)(O)COO -> CC(=O)COO + methanol, CO", "type": "reverse of the addition of methanol to the carbonyl group", "delta_h_ev": 0.401, "gibbs_energy_of_reaction_ev": -0.198}
{"reaction": "CC(O)COO -> CC(=O)COO + hydrogen, [H][H]", "type": "reverse of the hydrogenation of the C=O bond", "delta_h_ev": 0.667, "gibbs_energy_of_reaction_ev": 0.289}
{"reaction": "CC(=O)CO + water, O -> CC(=O)COO + hydrogen, [H][H]", "type": "reverse of the reduction of the hydroperoxide with hydrogen", "delta_h_ev": 3.363, "gibbs_energy_of_reaction_ev": 3.476}
{"reaction": "ethane, CC + O=CNCOO -> CC(=O)NCOO + methane, C", "type": "reverse of the exchange of groups with methane", "delta_h_ev": -0.424, "gibbs_energy_of_reaction_ev": -0.379}
{"reaction": "O=C(CCl)NCOO + hydrogen chloride, Cl -> CC(=O)NCOO + chlorine, ClCl", "type": "reverse of the chlorination of a saturated carbon", "delta_h_ev": 1.134, "gibbs_energy_of_reaction_ev": 1.088}
{"reaction": "acetic acid, CC(=O)O + NCOO -> CC(=O)NCOO + water, O", "type": "reverse of the hydrolysis of the C(=O)-N bond", "delta_h_ev": -0.131, "gibbs_energy_of_reaction_ev": -0.048}
{"reaction": "CC(=O)NC=O + water, O -> CC(=O)NCOO", "type": "reverse of the loss of water from the hydroperoxide", "delta_h_ev": 2.881, "gibbs_energy_of_reaction_ev": 3.383}
{"reaction": "CC(=O)NCO + dimethyl sulfoxide, CS(C)=O -> CC(=O)NCOO + dimethyl sulfide, CSC", "type": "reverse of the oxidation of dimethyl sulfide by the hydroperoxide", "delta_h_ev": 2.006, "gibbs_energy_of_reaction_ev": 2.012}
{"reaction": "CC(=O)NC(Cl)OO + hydrogen chloride, Cl -> CC(=O)NCOO + chlorine, ClCl", "type": "reverse of the chlorination of a saturated carbon", "delta_h_ev": 1.296, "gibbs_energy_of_reaction_ev": 1.302}
{"reaction": "CC(=O)NCO + water, O -> CC(=O)NCOO + hydrogen, [H][H]", "type": "reverse of the reduction of the hydroperoxide with hydrogen", "delta_h_ev": 3.329, "gibbs_energy_of_reaction_ev": 3.446}